**Calculated bonds broken and formed (isolated molecules, 298.15 K, bond dissociation enthalpies in kcal/mol, machine-learned potential, ±0.6 kcal/mol)**

CC(C)C1CCC(F)(Cl)C(F)C1(N)O + ClCl -> Cl + CC(C)C1(Cl)CCC(F)(Cl)C(F)C1(N)O
Broken: H-C in CC(C)C1CCC(F)(Cl)C(F)C1(N)O 97.7, Cl-Cl in ClCl 57.8
Formed: H-Cl in Cl 103.0, C-Cl in CC(C)C1(Cl)CCC(F)(Cl)C(F)C1(N)O 80.0
ΔH = 155.5 - 183.0 = -27.5 kcal/mol